Calculated deprotonation enthalpies (gas phase, 298.15 K, ±2 kJ/mol):

**OCc1ccnc(O)c1**

| ion formed | atom | deprotonation enthalpy (kJ/mol) |
| --- | --- | --- |
| [O-]c1cc(CO)ccn1 | O | 1442 |
| [O-]Cc1ccnc(O)c1 | O | 1521 |

**Nc1ccc(C=CC(=O)CS)cc1**

| ion formed | atom | deprotonation enthalpy (kJ/mol) |
| --- | --- | --- |
| [NH-]c1ccc(C=CC(=O)CS)cc1 | N | 1434 |
| Nc1ccc(C=CC(=O)C[S-])cc1 | S | 1434 |
| Nc1ccc(C=CC(=O)[CH-]S)cc1 | C | 1462 |

**CS(=O)(=O)CN=CCN**

| ion formed | atom | deprotonation enthalpy (kJ/mol) |
| --- | --- | --- |
| CS(=O)(=O)[CH-]N=CCN | C | 1486 |
| [CH2-]S(=O)(=O)CN=CCN | C | 1520 |
| CS(=O)(=O)CN=CC[NH-] | N | 1572 |

**CPO**

| ion formed | atom | deprotonation enthalpy (kJ/mol) |
| --- | --- | --- |
| CP[O-] | O | 1482 |

**O=C(O)C=C=Cc1ccc(Cl)cc1**

| ion formed | atom | deprotonation enthalpy (kJ/mol) |
| --- | --- | --- |
| O=C([O-])C=C=Cc1ccc(Cl)cc1 | O | 1406 |

**CN(C)CNS(=O)(=O)c1cccc(Cl)c1**

| ion formed | atom | deprotonation enthalpy (kJ/mol) |
| --- | --- | --- |
| CN(C)C[N-]S(=O)(=O)c1cccc(Cl)c1 | N | 1411 |

**CS(=O)(=O)C1CCCC(O)O1**

| ion formed | atom | deprotonation enthalpy (kJ/mol) |
| --- | --- | --- |
| CS(=O)(=O)C1CCCC([O-])O1 | O | 1454 |
| [CH2-]S(=O)(=O)C1CCCC(O)O1 | C | 1526 |
| CS(=O)(=O)[C-]1CCCC(O)O1 | C | 1526 |

**C#Cc1cccc2cc([N+](=O)[O-])[nH]c12**

| ion formed | atom | deprotonation enthalpy (kJ/mol) |
| --- | --- | --- |
| C#Cc1cccc2cc([N+](=O)[O-])[n-]c12 | N | 1385 |
| [C-]#Cc1cccc2cc([N+](=O)[O-])[nH]c12 | C | 1500 |

**COC(NC(=O)c1ccccc1)C(C)C**

| ion formed | atom | deprotonation enthalpy (kJ/mol) |
| --- | --- | --- |
| COC([N-]C(=O)c1ccccc1)C(C)C | N | 1456 |